**Calculated reaction thermochemistry (isolated molecules, 298.15 K, from a machine-learned potential, ±0.9 kcal/mol)**

| reaction | heat of reaction (kcal/mol) |
| --- | --- |
| O=[N+]([O-])C1CCN(c2ccccc2)CC1 + 3 [H][H] ⇌ NC1CCN(c2ccccc2)CC1 + 2 O | -103.2 |
| O=[N+]([O-])C1CCN(c2ccccc2)CC1 + O[N+](=O)[O-] ⇌ O=[N+]([O-])c1ccc(N2CCC([N+](=O)[O-])CC2)cc1 + O | -31.2 |
| O=[N+]([O-])C1CCN(c2ccccc2)CC1 + ClCl ⇌ O=[N+]([O-])C1CCN(c2ccccc2)CC1Cl + Cl | -29.4 |
| O=[N+]([O-])C1CCN(c2ccccc2)CC1 + O[N+](=O)[O-] ⇌ O=[N+]([O-])c1cccc(N2CCC([N+](=O)[O-])CC2)c1 + O | -30.8 |
| O=[N+]([O-])C1CCN(c2ccccc2)CC1 + ClCl ⇌ O=[N+]([O-])C1CCN(c2ccccc2)C(Cl)C1 + Cl | -34.7 |
| O=[N+]([O-])C1CCN(c2ccccc2)CC1 + ClCl ⇌ O=[N+]([O-])C1CCN(c2ccc(Cl)cc2)CC1 + Cl | -29.1 |
| O=[N+]([O-])C1CCN(c2ccccc2)CC1 + ClCl ⇌ O=[N+]([O-])C1CCN(c2ccccc2Cl)CC1 + Cl | -28.6 |